# Calculated isomers (gas phase, 298.15 K, ±0.3 kcal/mol)

## C15H16BN3O4

{"isomer": "CNc1ccccc1/C(O)=N\\OB(O)O/C=N\\c1ccccc1", "enthalpy_above_the_lowest_of_these_kcal_per_mol": 12.1}
{"isomer": "CNc1ccccc1/C(O)=N\\OB(O)O/C=N/c1ccccc1", "enthalpy_above_the_lowest_of_these_kcal_per_mol": 9.4}
{"isomer": "CNc1ccccc1/C(O)=N/OB(O)O/C=N\\c1ccccc1", "enthalpy_above_the_lowest_of_these_kcal_per_mol": 4.1}
{"isomer": "CNc1ccccc1/C(O)=N/OB(O)O/C=N/c1ccccc1", "enthalpy_above_the_lowest_of_these_kcal_per_mol": 0.0}

## C12H11F3N4O2S

{"isomer": "C#C[C@@H]1CCSC[C@@H]1NC(=O)c1cnnnc1OC(F)(F)F", "enthalpy_above_the_lowest_of_these_kcal_per_mol": 0.4}
{"isomer": "C#C[C@@H]1CCSC[C@H]1NC(=O)c1cnnnc1OC(F)(F)F", "enthalpy_above_the_lowest_of_these_kcal_per_mol": 0.0}

## C4H6BrNO2

{"isomer": "O=C1C[C@@H](Br)CN1O", "enthalpy_above_the_lowest_of_these_kcal_per_mol": 25.1}
{"isomer": "C=C[C@@H](NBr)C(=O)O", "enthalpy_above_the_lowest_of_these_kcal_per_mol": 22.9}
{"isomer": "CO[C@@H]1C(=O)N[C@H]1Br", "enthalpy_above_the_lowest_of_these_kcal_per_mol": 20.4}
{"isomer": "CO[C@@H]1NC(=O)[C@H]1Br", "enthalpy_above_the_lowest_of_these_kcal_per_mol": 17.1}
{"isomer": "O=C1C[C@@H](O)CN1Br", "enthalpy_above_the_lowest_of_these_kcal_per_mol": 13.9}
{"isomer": "O=C1N[C@@H](CO)[C@@H]1Br", "enthalpy_above_the_lowest_of_these_kcal_per_mol": 10.8}
{"isomer": "O=C1N[C@@H](Br)[C@@H]1CO", "enthalpy_above_the_lowest_of_these_kcal_per_mol": 7.5}
{"isomer": "C=CN[C@@H](Br)C(=O)O", "enthalpy_above_the_lowest_of_these_kcal_per_mol": 0.0}